## Conformers, computed (isolated molecules, atoms numbered as in the SMILES, hydrogens last, from a machine-learned potential, ±0.1 kcal/mol)

### Fc1nnc(CC[C@H]2C[C@@H]3CCOC[C@@H]3S2)o1

conformer	shape	relative energy (kcal/mol)
1	N4-C5-C6-C7 123°; C5-C6-C7-C8 -67°; C6-C7-C8-C9 -53°; C9 on C10 axial; S16 on C15 equatorial	0.00
2	N4-C5-C6-C7 -10°; C5-C6-C7-C8 -66°; C6-C7-C8-C9 -179°; C9 on C10 equatorial; S16 on C15 axial	0.26
3	N4-C5-C6-C7 -112°; C5-C6-C7-C8 -176°; C6-C7-C8-C9 -179°; C9 on C10 axial; S16 on C15 equatorial	0.64
4	N4-C5-C6-C7 16°; C5-C6-C7-C8 83°; C6-C7-C8-C9 -63°; C9 on C10 axial; S16 on C15 equatorial	0.99
5	N4-C5-C6-C7 -127°; C5-C6-C7-C8 79°; C6-C7-C8-C9 -54°; C9 on C10 axial; S16 on C15 equatorial	1.07

### Fc1nnc(OC(F)(F)F)s1

conformer	shape	relative energy (kcal/mol)
1	N4-C5-O6-C7 -1°; C5-O6-C7-F8 -61°	0.00
2	N4-C5-O6-C7 -179°; C5-O6-C7-F8 -61°	1.70

### Fc1nncc2c1[C@H](CCCc1ccns1)CCC2

conformer	shape	relative energy (kcal/mol)
1	C7-C8-C9-C10 71°; C8-C9-C10-C11 64°; C9-C10-C11-C12 56°; C10-C11-C12-C13 68°	0.00
2	C7-C8-C9-C10 72°; C8-C9-C10-C11 63°; C9-C10-C11-C12 54°; C10-C11-C12-C13 -114°	0.14
3	C7-C8-C9-C10 171°; C8-C9-C10-C11 -178°; C9-C10-C11-C12 63°; C10-C11-C12-C13 -109°	0.17
4	C7-C8-C9-C10 66°; C8-C9-C10-C11 177°; C9-C10-C11-C12 -63°; C10-C11-C12-C13 -66°	0.36
5	C7-C8-C9-C10 171°; C8-C9-C10-C11 -70°; C9-C10-C11-C12 76°; C10-C11-C12-C13 53°	0.64

### Fc1nnoc1C(F)(F)F

conformer	shape	relative energy (kcal/mol)
1	O5-C6-C7-F8 -60°	0.00
2	O5-C6-C7-F8 2°	1.05

### Fc1nnsc1/N=C/N1COC[C@H](Oc2ccccc2)C1

conformer	shape	relative energy (kcal/mol)
1	S5-C6-N7-C8 -152°; N7-C8-N9-C10 -153°; C12-C13-O14-C15 163°; C13-O14-C15-C16 -1°	0.00
2	S5-C6-N7-C8 -150°; N7-C8-N9-C10 -157°; C12-C13-O14-C15 82°; C13-O14-C15-C16 179°	1.32
3	S5-C6-N7-C8 -149°; N7-C8-N9-C10 13°; C12-C13-O14-C15 166°; C13-O14-C15-C16 172°	2.40
4	S5-C6-N7-C8 154°; N7-C8-N9-C10 10°; C12-C13-O14-C15 80°; C13-O14-C15-C16 -179°	2.61

### Fc1nnsc1/N=C\N1COC[C@H](Oc2ccccc2)C1

conformer	shape	relative energy (kcal/mol)
1	S5-C6-N7-C8 -140°; N7-C8-N9-C10 177°; C12-C13-O14-C15 167°; C13-O14-C15-C16 170°	0.00
2	S5-C6-N7-C8 -121°; N7-C8-N9-C10 170°; C12-C13-O14-C15 63°; C13-O14-C15-C16 -119°	3.24
3	S5-C6-N7-C8 -67°; N7-C8-N9-C10 -33°; C12-C13-O14-C15 171°; C13-O14-C15-C16 167°	4.34